## Reaction enthalpies from bond strengths, computed (isolated molecules, 298.15 K, bond dissociation enthalpies in kJ/mol, ±2 kJ/mol)

N#CC1CCCCN1 + CCl -> CC#N + ClC1CCCCN1: ΔH -39 kJ/mol
  broken: C-C in N#CC1CCCCN1 473, C-Cl in CCl 350
  formed: C-C in CC#N 512, C-Cl in ClC1CCCCN1 350

NC1CCCC(N)N1 + CCl -> C + NC1CC(Cl)CC(N)N1: ΔH -30 kJ/mol
  broken: H-C in NC1CCCC(N)N1 413, C-Cl in CCl 350
  formed: H-C in C 438, C-Cl in NC1CC(Cl)CC(N)N1 355

NCC1CCCCN1 + OO -> NCC1CCCC(O)N1 + O: ΔH -297 kJ/mol
  broken: C-H in NCC1CCCCN1 379, O-O in OO 210
  formed: C-O in NCC1CCCC(O)N1 390, H-O in O 496